**Computed geometry and vibrations (gas phase, Å, at the energy minimum)**

CC#C[C@@]1(Br)[C@@H](CO)[C@](B(O)O)(P(C)C)CCN1CCO, C13H24BBrNO4P:

45
CC#C[C@@]1(Br)[C@@H](CO)[C@](B(O)O)(P(C)C)CCN1CCO
C 1.75 -1.25 -1.28
H -1.05 3.20 4.31
H 3.62 -0.46 3.40
O -0.62 3.39 3.47
H 0.44 0.20 -2.07
H 1.37 -2.17 -1.73
N -0.14 1.52 0.39
C 0.03 2.59 1.36
C -0.90 -1.78 -3.40
C 2.02 0.65 0.82
H -2.04 -1.97 2.24
H 1.08 2.73 1.57
H 2.92 0.15 -1.95
B -0.84 -1.37 0.85
H -1.45 -0.85 -3.60
H 4.75 -0.49 2.05
C -1.82 0.25 -0.90
C 0.60 -0.26 -1.10
H 2.17 -1.54 -0.31
P -1.12 -2.41 -1.69
H 1.06 -1.36 1.38
H -2.03 2.24 -0.04
C 2.89 0.39 1.61
O 0.20 -1.65 1.68
H -0.34 3.53 0.93
H -0.92 2.17 -1.41
C 0.96 0.89 -0.12
H -1.77 2.04 2.39
C -1.26 1.63 -0.53
H 0.15 -1.62 -3.63
H -1.27 -2.54 -4.08
H -3.26 -3.32 -2.27
H -0.28 1.37 3.08
C -0.73 2.26 2.63
C -2.96 -2.48 -1.65
C -0.77 -0.86 -0.66
H -2.71 0.03 -0.31
Br 2.02 2.38 -1.46
H -3.30 -2.65 -0.63
O 2.76 -0.78 -2.13
H 4.43 1.02 2.89
H -2.11 0.28 -1.95
C 3.98 0.10 2.54
H -3.43 -1.58 -2.04
O -2.09 -1.62 1.34

Vibrational wavenumbers, cm⁻¹: 13, 21, 30, 34, 46, 60, 70, 73, 85, 100, 107, 117, 144, 146, 163, 177, 198, 213, 219, 232, 236, 249, 251, 262, 282, 287, 292, 308, 320, 336, 368, 379, 398, 425, 441, 455, 483, 508, 523, 540, 572, 616, 636, 662, 682, 691, 725, 735, 798, 813, 836, 872, 886, 903, 941, 942, 970, 999, 1020, 1032, 1038, 1050, 1053, 1057, 1060, 1072, 1091, 1103, 1120, 1138, 1153, 1198, 1233, 1242, 1256, 1269, 1278, 1295, 1318, 1319, 1329, 1335, 1339, 1353, 1367, 1375, 1392, 1399, 1409, 1418, 1456, 1464, 1466, 1469, 1470, 1480, 1485, 1488, 1488, 1502, 1509, 1520, 1520, 1532, 2306, 2998, 3004, 3016, 3027, 3036, 3046, 3051, 3051, 3058, 3059, 3105, 3106, 3110, 3117, 3122, 3127, 3128, 3131, 3136, 3147, 3733, 3831, 3845, 3866
Zero-point energy: 10.104 eV
Entropy at 298.15 K (vibrations below 60 cm^-1 counted as 60): 731.6 J/(mol K)
Rotational constants (GHz): 0.273, 0.199, 0.165

CC#C[C@@]1(Br)[C@H](CO)[C@](B(O)O)(P(C)C)CCN1CCO, C13H24BBrNO4P:

45
CC#C[C@@]1(Br)[C@H](CO)[C@](B(O)O)(P(C)C)CCN1CCO
C 0.82 0.69 -0.53
H 1.53 -0.76 -2.80
H 0.64 2.95 -2.73
H 2.01 0.68 1.28
C -0.40 -3.82 2.11
C 2.66 2.92 -0.70
C -0.98 -1.08 -0.38
H 1.05 -2.53 -0.70
O -0.91 2.66 -0.77
H -4.71 1.32 1.02
H -0.12 -0.19 2.00
H -0.65 0.17 -2.06
H 0.15 -1.85 -2.87
H -1.16 -4.48 2.54
H 0.09 -4.36 1.30
C 0.56 -0.86 1.45
C -1.10 -2.59 1.55
O 1.59 -2.26 -1.45
C 0.83 -1.33 -2.19
H -0.29 3.19 1.42
H 0.19 -3.22 3.87
C -3.68 1.57 1.25
H -3.57 1.61 2.33
H 1.10 -1.46 2.18
O 0.21 2.39 1.25
H -3.46 2.56 0.84
H 2.30 -0.70 0.21
H 3.01 2.67 0.30
O 0.61 -3.54 3.07
C 1.32 2.16 -3.03
H 3.49 3.38 -1.24
H -1.48 -1.96 2.36
C -1.99 -0.18 0.17
H 2.08 2.59 -3.68
C -0.01 -0.35 -1.34
H -1.96 -2.95 0.99
C -2.77 0.59 0.68
B -0.03 1.92 -0.01
C 1.53 -0.05 0.62
N -0.24 -1.81 0.65
H -1.10 2.26 -1.62
H 0.79 1.41 -3.61
P 2.21 1.38 -1.61
H 1.85 3.64 -0.63
Br -2.02 -2.40 -1.48

Vibrational wavenumbers, cm⁻¹: 14, 47, 54, 57, 66, 76, 92, 96, 106, 113, 123, 139, 160, 184, 193, 208, 217, 221, 238, 244, 257, 268, 273, 282, 285, 290, 312, 330, 338, 354, 373, 402, 435, 459, 475, 484, 486, 531, 546, 573, 592, 612, 641, 659, 688, 722, 754, 785, 825, 843, 854, 865, 878, 895, 923, 929, 955, 964, 975, 994, 1019, 1030, 1041, 1052, 1056, 1058, 1084, 1113, 1121, 1137, 1146, 1158, 1175, 1192, 1222, 1266, 1274, 1296, 1311, 1315, 1326, 1332, 1337, 1371, 1381, 1395, 1400, 1403, 1410, 1414, 1420, 1424, 1462, 1476, 1479, 1482, 1486, 1488, 1490, 1491, 1494, 1503, 1519, 1521, 2304, 2974, 2984, 3016, 3021, 3028, 3030, 3040, 3044, 3060, 3083, 3111, 3112, 3113, 3114, 3116, 3119, 3120, 3125, 3133, 3136, 3650, 3842, 3845, 3890
Zero-point energy: 10.125 eV
Entropy at 298.15 K (vibrations below 60 cm^-1 counted as 60): 704.1 J/(mol K)
Rotational constants (GHz): 0.300, 0.184, 0.181

CC#C[C@@]1(Br)S[C@@H](O)C[C@@H]1Cl, C7H8BrClOS:

19
CC#C[C@@]1(Br)S[C@@H](O)C[C@@H]1Cl
Br -1.44 -1.79 1.52
H -2.09 3.84 0.49
C -0.98 0.83 0.69
H 1.13 -0.54 -3.22
C -1.79 3.27 1.37
H 0.92 -2.79 0.14
S -0.90 -0.90 -1.40
C 1.34 -1.92 -0.36
H -2.64 3.22 2.04
C 1.00 -0.67 0.42
H 2.42 -2.05 -0.46
C 0.72 -1.71 -1.72
H 0.52 -2.65 -2.24
Cl 1.63 -0.67 2.07
O 1.60 -0.90 -2.46
C -0.52 -0.50 0.33
H 1.43 0.20 -0.07
C -1.35 1.94 0.99
H -0.99 3.81 1.87

Vibrational wavenumbers, cm⁻¹: 8, 50, 62, 83, 133, 154, 181, 210, 240, 263, 288, 347, 357, 392, 420, 452, 470, 521, 596, 716, 755, 825, 880, 914, 969, 1018, 1055, 1057, 1090, 1094, 1193, 1208, 1248, 1281, 1312, 1325, 1366, 1394, 1418, 1479, 1489, 1490, 2316, 3052, 3074, 3085, 3106, 3129, 3130, 3146, 3836
Zero-point energy: 3.699 eV
Entropy at 298.15 K (vibrations below 60 cm^-1 counted as 60): 481.6 J/(mol K)
Rotational constants (GHz): 0.633, 0.502, 0.450

CC#C[C@@]1(Br)S[C@@H](O)C[C@H]1Cl, C7H8BrClOS:

19
CC#C[C@@]1(Br)S[C@@H](O)C[C@H]1Cl
C 0.90 1.45 -0.60
Cl 1.95 -0.66 -1.96
H -1.17 2.60 1.57
H 1.11 -2.93 2.16
H 0.34 0.89 -2.62
C -0.40 2.11 -0.14
C 0.04 -2.74 2.06
H 1.32 0.94 0.27
O -0.36 2.19 1.26
C -0.67 -0.31 -1.18
H -0.54 3.10 -0.58
H -0.47 -3.69 1.95
C -0.22 -1.88 0.91
H -0.31 -2.26 2.98
H 1.62 2.18 -0.96
C 0.58 0.42 -1.67
Br -1.48 -1.34 -2.63
C -0.44 -1.18 -0.05
S -1.78 1.09 -0.80

Vibrational wavenumbers, cm⁻¹: 17, 40, 63, 76, 115, 130, 185, 218, 261, 278, 289, 322, 355, 394, 425, 451, 473, 538, 606, 689, 783, 806, 874, 930, 998, 1032, 1054, 1056, 1066, 1108, 1170, 1230, 1268, 1284, 1300, 1327, 1350, 1411, 1418, 1486, 1488, 1490, 2314, 3051, 3062, 3080, 3116, 3127, 3128, 3142, 3836
Zero-point energy: 3.701 eV
Entropy at 298.15 K (vibrations below 60 cm^-1 counted as 60): 483.6 J/(mol K)
Rotational constants (GHz): 0.636, 0.490, 0.455